Conformers (computed, isolated molecules, atoms numbered as in the SMILES, hydrogens last, ±0.4 kJ/mol)

FC(F)(F)c1cccc(/C=C\CCl)c1

conformer	shape	relative energy (kJ/mol)
1	F1-C2-C5-C6 -154°; C8-C9-C10-C11 -41°; C10-C11-C12-Cl13 104°	0.00
2	F1-C2-C5-C6 -46°; C8-C9-C10-C11 39°; C10-C11-C12-Cl13 -102°	0.12
3	F1-C2-C5-C6 -90°; C8-C9-C10-C11 -142°; C10-C11-C12-Cl13 -103°	0.67
4	F1-C2-C5-C6 51°; C8-C9-C10-C11 -142°; C10-C11-C12-Cl13 -103°	0.88

FC(F)(F)c1cccc(/C=C/c2ccccc2)c1

conformer	shape	relative energy (kJ/mol)
1	F1-C2-C5-C6 -86°; C8-C9-C10-C11 -179°; C10-C11-C12-C13 0°	0.00
2	F1-C2-C5-C6 -91°; C8-C9-C10-C11 3°; C10-C11-C12-C13 179°	0.24

FC(F)(F)c1cccc(/C=C\c2ccccc2)c1

conformer	shape	relative energy (kJ/mol)
1	F1-C2-C5-C6 30°; C8-C9-C10-C11 144°; C10-C11-C12-C13 140°	0.00
2	F1-C2-C5-C6 -82°; C8-C9-C10-C11 -146°; C10-C11-C12-C13 -136°	0.33
3	F1-C2-C5-C6 32°; C8-C9-C10-C11 40°; C10-C11-C12-C13 41°	0.50

FC(F)(F)c1cccc(/C=C/c2cccs2)c1

conformer	shape	relative energy (kJ/mol)
1	F1-C2-C5-C6 -77°; C8-C9-C10-C11 -175°; C10-C11-C12-C13 -180°	0.00
2	F1-C2-C5-C6 -100°; C8-C9-C10-C11 -8°; C10-C11-C12-C13 179°	0.58
3	F1-C2-C5-C6 -87°; C8-C9-C10-C11 13°; C10-C11-C12-C13 6°	5.31
4	F1-C2-C5-C6 33°; C8-C9-C10-C11 -163°; C10-C11-C12-C13 17°	5.59

FC(F)/C=C/c1cccc([C@H]2CO2)c1

conformer	shape	relative energy (kJ/mol)
1	F1-C2-C4-C5 -121°; C4-C5-C6-C7 -9°; C9-C10-C11-C12 129°	0.00
2	F1-C2-C4-C5 -122°; C4-C5-C6-C7 172°; C9-C10-C11-C12 126°	0.05
3	F1-C2-C4-C5 -122°; C4-C5-C6-C7 167°; C9-C10-C11-C12 -50°	0.47
4	F1-C2-C4-C5 -122°; C4-C5-C6-C7 -1°; C9-C10-C11-C12 -50°	0.69

FC(F)/C=C\c1cccc([C@H]2CO2)c1

conformer	shape	relative energy (kJ/mol)
1	F1-C2-C4-C5 100°; C4-C5-C6-C7 142°; C9-C10-C11-C12 -50°	0.00
2	F1-C2-C4-C5 145°; C4-C5-C6-C7 -144°; C9-C10-C11-C12 -50°	0.15
3	F1-C2-C4-C5 -142°; C4-C5-C6-C7 -39°; C9-C10-C11-C12 128°	0.18
4	F1-C2-C4-C5 -100°; C4-C5-C6-C7 39°; C9-C10-C11-C12 127°	0.68